Calculated electron affinities of radicals (isolated molecules, 298.15 K, ±1.9 kJ/mol):

| radical | anion | electron affinity (kJ/mol) |
| --- | --- | --- |
| O=C1CC[C]1C1CC1 | O=C1CC[C-]1C1CC1 | 153.4 |
| O=C1CC[C]1C1CCC1 | O=C1CC[C-]1C1CCC1 | 166.1 |
| O=C1[CH]CC1 | O=C1[CH-]CC1 | 170.1 |
| O=C1[CH]CC1C1CC1 | O=C1[CH-]CC1C1CC1 | 184.4 |
| O=C1[CH]CC1C1CCC1 | O=C1[CH-]CC1C1CCC1 | 185.5 |
| O=C1CC[C]1CO | O=C1CC[C-]1CO | 202.5 |
| O=C1[CH]CC1C(F)F | O=C1[CH-]CC1C(F)F | 211.7 |
| O=C1[CH]CC1CO | O=C1[CH-]CC1CO | 218.9 |
| O=C1[CH]CC1C(F)(F)F | O=C1[CH-]CC1C(F)(F)F | 225.5 |
| [O]CC1CCC1=O | O=C1CCC1C[O-] | 226.4 |
| O=C1CC[C]1C(F)F | O=C1CC[C-]1C(F)F | 245.0 |
| O=C1CC[C]1C(F)(F)F | O=C1CC[C-]1C(F)(F)F | 260.7 |